# Conformers, computed (isolated molecules, atoms numbered as in the SMILES, hydrogens last, ±0.1 kcal/mol)

## NC(=O)c1nnn(CC(=O)[C@@H]2CCCOC2)c1C(=O)O

conformer: shape | energy above the lowest (kcal/mol)
1: H21-N1-C2-O3 -179°; N1-C2-C4-N5 -2°; N6-N7-C8-C9 110°; N7-C8-C9-O10 168°; C8-C9-C11-C12 -76°; C9 on C11 equatorial; hydrogen bond O20-H···O3 1.60 Å | 0.00
2: H21-N1-C2-O3 -1°; N1-C2-C4-N5 -1°; N6-N7-C8-C9 -109°; N7-C8-C9-O10 15°; C8-C9-C11-C12 16°; C9 on C11 equatorial; hydrogen bond O20-H···O3 1.60 Å | 0.09
3: H21-N1-C2-O3 1°; N1-C2-C4-N5 1°; N6-N7-C8-C9 62°; N7-C8-C9-O10 -139°; C8-C9-C11-C12 52°; hydrogen bond O20-H···O3 1.57 Å | 5.96

## NC(=O)c1nnnc2c(Sc3ccccc3)cccc12

1: H21-N1-C2-O3 178°; N1-C2-C4-N5 3°; C8-C9-S10-C11 179°; C9-S10-C11-C12 -90° | 0.00
2: H21-N1-C2-O3 175°; N1-C2-C4-N5 7°; C8-C9-S10-C11 57°; C9-S10-C11-C12 49° | 2.26
3: H21-N1-C2-O3 -1°; N1-C2-C4-N5 -2°; C8-C9-S10-C11 55°; C9-S10-C11-C12 51° | 2.26
4: H21-N1-C2-O3 178°; N1-C2-C4-N5 3°; C8-C9-S10-C11 60°; C9-S10-C11-C12 -127° | 2.29
5: H21-N1-C2-O3 -1°; N1-C2-C4-N5 0°; C8-C9-S10-C11 58°; C9-S10-C11-C12 61° | 2.31

## NC(=O)c1nnncc1F

1: H11-N1-C2-O3 0°; N1-C2-C4-N5 0° | 0.00
2: H11-N1-C2-O3 -179°; N1-C2-C4-N5 -179° | 5.98

## NC(=O)c1nnnn1C(=O)OB(O)O

1: H15-N1-C2-O3 170°; N1-C2-C4-N5 23°; N7-N8-C9-O10 45°; N8-C9-O11-B12 -169°; C9-O11-B12-O13 -4°; hydrogen bond O13-H···O10 1.98 Å | 0.00
2: H15-N1-C2-O3 168°; N1-C2-C4-N5 29°; N7-N8-C9-O10 -144°; N8-C9-O11-B12 41°; C9-O11-B12-O13 21° | 4.14
3: H15-N1-C2-O3 -167°; N1-C2-C4-N5 -32°; N7-N8-C9-O10 148°; N8-C9-O11-B12 -39°; C9-O11-B12-O13 157° | 7.55
4: H15-N1-C2-O3 -2°; N1-C2-C4-N5 -3°; N7-N8-C9-O10 57°; N8-C9-O11-B12 4°; C9-O11-B12-O13 38° | 7.75

## NC(=O)c1nnnn1CF

1: H11-N1-C2-O3 -178°; N1-C2-C4-N5 -6°; N7-N8-C9-F10 90° | 0.00
2: H11-N1-C2-O3 -179°; N1-C2-C4-N5 -1°; N7-N8-C9-F10 1° | 4.24

## NC(=O)c1nnno1

1: H9-N1-C2-O3 1°; N1-C2-C4-N5 0° | 0.00
2: H9-N1-C2-O3 -179°; N1-C2-C4-N5 180° | 2.93